Conformers of Cc1nc(SCC=O)cnc1NO, computed (isolated molecules, atoms numbered as in the SMILES, hydrogens last, ±0.1 kcal/mol)

conformer	shape	ΔE (kcal/mol)
1	N3-C4-S5-C6 14°; C4-S5-C6-C7 -65°; S5-C6-C7-O8 162°; N10-C11-N12-O13 -13°; C11-N12-O13-H22 7°; hydrogen bond O13-H···N10 1.93 Å	0.00
2	N3-C4-S5-C6 2°; C4-S5-C6-C7 -83°; S5-C6-C7-O8 -129°; N10-C11-N12-O13 -123°; C11-N12-O13-H22 -129°	0.54
3	N3-C4-S5-C6 -5°; C4-S5-C6-C7 81°; S5-C6-C7-O8 141°; N10-C11-N12-O13 13°; C11-N12-O13-H22 -6°; hydrogen bond O13-H···N10 1.93 Å	0.79
4	N3-C4-S5-C6 18°; C4-S5-C6-C7 64°; S5-C6-C7-O8 2°; N10-C11-N12-O13 12°; C11-N12-O13-H22 -5°; hydrogen bond O13-H···N10 1.92 Å	1.18